# Computed bond lengths and angles (isolated molecules, atoms numbered as in the SMILES, hydrogens last)

## N=C(Cc1ccc(Cl)cc1)OCOC(F)(F)F

bond,length (Å)
N1=C2,1.266
C2-C3,1.509
C3-C4,1.500
C4:C5,1.394
C5:C6,1.389
C6:C7,1.388
C7-Cl8,1.730
C7:C9,1.388
C9:C10,1.389
C2-O11,1.351
O11-C12,1.414
C12-O13,1.407
O13-C14,1.346
C14-F15,1.333
C14-F16,1.318
C14-F17,1.337
C10:C4,1.394

angle,value (degrees)
N1-C2-C3,129.6
N1-C2-O11,120.6
C3-C2-O11,109.9
C2-C3-C4,113.2
C3-C4-C5,120.6
C3-C4-C10,120.6
C5-C4-C10,118.7
C4-C5-C6,121.1
C5-C6-C7,119.1
C6-C7-Cl8,119.5
C6-C7-C9,121.0
Cl8-C7-C9,119.5
C7-C9-C10,119.1
C9-C10-C4,121.1

## CP(C)c1cc(/C=N/O)cc2c(O)cccc12

bond,length (Å)
C1-P2,1.843
P2-C3,1.832
P2-C4,1.834
C4:C5,1.373
C5:C6,1.420
C6-C7,1.460
C7=N8,1.278
N8-O9,1.399
C6:C10,1.373
C10:C11,1.414
C11:C12,1.420
C12-O13,1.364
C12:C14,1.372
C14:C15,1.408
C15:C16,1.372
C16:C17,1.417
C17:C4,1.438
C17:C11,1.419

angle,value (degrees)
C1-P2-C3,98.5
C1-P2-C4,99.0
C3-P2-C4,102.0
P2-C4-C5,122.3
P2-C4-C17,118.5
C5-C4-C17,119.2
C4-C5-C6,121.7
C5-C6-C7,121.2
C5-C6-C10,119.7
C7-C6-C10,119.0
C6-C7-N8,121.0
C7-N8-O9,110.3
C6-C10-C11,120.3
C10-C11-C12,120.9

## CP(C)c1cc(/C=N\O)cc2c(O)cccc12

bond,length (Å)
C1-P2,1.843
P2-C3,1.833
P2-C4,1.833
C4:C5,1.373
C5:C6,1.422
C6-C7,1.465
C7=N8,1.282
N8-O9,1.396
C6:C10,1.380
C10:C11,1.413
C11:C12,1.423
C12-O13,1.362
C12:C14,1.371
C14:C15,1.409
C15:C16,1.371
C16:C17,1.418
C17:C4,1.433
C17:C11,1.420

angle,value (degrees)
C1-P2-C3,98.5
C1-P2-C4,99.2
C3-P2-C4,102.0
P2-C4-C5,122.6
P2-C4-C17,118.7
C5-C4-C17,118.6
C4-C5-C6,122.9
C5-C6-C7,115.3
C5-C6-C10,118.8
C7-C6-C10,125.9
C6-C7-N8,132.9
C7-N8-O9,113.3
C6-C10-C11,119.9
C10-C11-C12,120.2

## Cc1ncccc1B(O)O

bond,length (Å)
C1-C2,1.506
C2:N3,1.339
N3:C4,1.335
C4:C5,1.386
C5:C6,1.386
C6:C7,1.398
C7-B8,1.570
B8-O9,1.364
B8-O10,1.365
C7:C2,1.409

angle,value (degrees)
C1-C2-N3,114.1
C1-C2-C7,122.8
N3-C2-C7,123.1
C2-N3-C4,118.3
N3-C4-C5,123.5
C4-C5-C6,117.8
C5-C6-C7,120.5
C6-C7-B8,117.1
C6-C7-C2,116.7
B8-C7-C2,126.2
C7-B8-O9,116.6
C7-B8-O10,126.4
O9-B8-O10,116.9

## O=C1C[C@H]1CCO

bond,length (Å)
O1=C2,1.200
C2-C3,1.464
C3-C4,1.573
C4-C5,1.510
C5-C6,1.522
C6-O7,1.413
C4-C2,1.464

angle,value (degrees)
O1-C2-C3,148.2
O1-C2-C4,146.5
C3-C2-C4,65.0
C2-C3-C4,57.5
C3-C4-C5,121.5
C3-C4-C2,57.5
C5-C4-C2,120.0
C4-C5-C6,111.3
C5-C6-O7,112.6

## CS[C@H]1CCC=C1[N+](=O)[O-]

bond,length (Å)
C1-S2,1.800
S2-C3,1.819
C3-C4,1.545
C4-C5,1.545
C5-C6,1.500
C6=C7,1.332
C7-N8,1.451
N8=O9,1.223
N8-O10,1.224
C7-C3,1.493

angle,value (degrees)
C1-S2-C3,100.8
S2-C3-C4,115.6
S2-C3-C7,111.7
C4-C3-C7,101.5
C3-C4-C5,106.4
C4-C5-C6,103.8
C5-C6-C7,110.2
C6-C7-N8,123.6
C6-C7-C3,114.6
N8-C7-C3,121.7
C7-N8-O9,116.6
C7-N8-O10,118.1
O9-N8-O10,125.3